Calculated heats of reaction (isolated molecules, 298.15 K, machine-learned potential, ±3 kJ/mol)

reaction	ΔH (kJ/mol)	ΔG (kJ/mol)
NC(N)C(=O)NCS + chlorine, ClCl = NC(N)(Cl)C(=O)NCS + hydrogen chloride, Cl	-138.9	-136.1
NC(N)C(=O)NCS + methane, C = CC(=O)NCS + NCN	33.4	22.4
OB(O)n1ncnn1 + nitric acid, O[N+](=O)[O-] = O=[N+]([O-])c1nnn(B(O)O)n1 + water, O	-51.4	-47.7
OB(O)n1ncnn1 + chlorine, ClCl = OB(O)n1nnc(Cl)n1 + hydrogen chloride, Cl	-103.6	-101.7
C#CCOC(=O)C(O)O = C#CCOC(=O)C(=O)O + hydrogen, [H][H]	32.0	-2.3
C#CCOC(=O)C(O)O + water, O = hydroxymethylacetylene, C#CCO + O=C(O)C(O)O	15.1	8.8